Electron affinities of radicals (calculated, gas phase, 298.15 K, machine-learned potential, ±2 kJ/mol):

radical: anion | electron affinity (kJ/mol)
[CH2]C(=O)NCOCOCB(O)O: [CH2-]C(=O)NCOCOCB(O)O | 221
CC(=O)[N]COCOCB(O)O: CC(=O)[N-]COCOCB(O)O | 344
CC(=O)NCOCOCB([O])O: CC(=O)NCOCOCB([O-])O | 352
[CH2]C(=O)CC(C)=S: [CH2-]C(=O)CC(C)=S | 225
CC(=O)[CH]C(C)=S: CC(=O)[CH-]C(C)=S | 274
[O]c1nnnn1C=NO: [O-]c1nnnn1C=NO | 394